Calculated positions (Å), relaxed positions (Å), forces (meV/Å, ±9) and work on the way back, half of force times distance (meV), distorted molecules. Atoms in the order of the SMILES, hydrogens last

O=C(S)/C=C/[C@H](O)Oc1ccccc1

24
positions, relaxed positions, forces, work
O 4.080 0.028 2.827 4.102 0.109 2.822 -1096 -1704 -1655 -77
C 3.614 -0.689 1.901 3.705 -0.590 1.925 7363 893 4223 430
S 4.644 -1.973 1.148 4.663 -1.928 1.235 1488 840 2285 132
C 2.481 -0.473 1.270 2.383 -0.454 1.265 -8992 4047 -1308 482
C 1.529 0.539 1.652 1.530 0.484 1.679 4436 -2822 1122 95
C 0.228 0.698 1.112 0.159 0.700 1.117 -5622 2097 -2133 191
O -0.852 0.630 2.109 -0.803 0.666 2.138 1758 -545 326 38
O -0.199 -0.269 0.078 -0.072 -0.266 0.130 6427 462 5561 553
C -1.073 -0.015 -0.802 -1.095 -0.039 -0.760 -3139 8559 7134 82
C -1.151 -0.832 -1.682 -1.095 -0.854 -1.889 -607 -10637 -15129 1666
C -2.105 -0.681 -2.801 -2.083 -0.702 -2.847 -888 313 -1461 21
C -3.106 0.390 -2.728 -3.073 0.265 -2.691 5348 -5800 198 454
C -3.063 1.011 -1.561 -3.066 1.069 -1.560 -4553 6347 1353 192
C -2.103 0.946 -0.639 -2.085 0.922 -0.581 2079 1471 2776 82
H 5.678 -1.659 2.151 5.703 -1.718 2.050 -1633 -722 -1826 93
H 2.098 -1.116 0.535 2.136 -1.124 0.454 -36 -834 -1125 48
H 1.747 1.169 2.550 1.812 1.139 2.493 -86 -475 -1061 35
H 0.087 1.850 0.695 0.079 1.700 0.685 426 -2874 764 210
H -0.700 -0.153 2.700 -0.709 -0.170 2.605 -42 1014 -979 38
H -0.357 -1.667 -1.986 -0.313 -1.593 -1.997 -1610 1904 1524 27
H -2.129 -1.357 -3.869 -2.077 -1.335 -3.723 433 1716 3532 288
H -3.802 0.292 -3.427 -3.842 0.385 -3.440 -3081 673 -2643 110
H -3.894 1.912 -1.431 -3.836 1.814 -1.421 2059 -2374 -16 176
H -2.033 1.702 0.226 -2.119 1.525 0.313 -433 -1550 -1462 92

Sum of the work: 5457 meV. Energy above the relaxed shape: 5443 meV

C[S@](=O)C/C(=N\O)S(C)(=O)=O

20
positions, relaxed positions, forces, work
C 0.495 2.260 -0.879 0.479 2.235 -0.878 -909 -684 444 16
S -1.118 2.283 -0.054 -1.110 2.300 -0.066 371 456 -478 8
O -0.863 2.623 1.374 -0.851 2.638 1.370 31 57 407 0
C -1.492 0.528 -0.048 -1.486 0.528 -0.053 1189 -479 -1214 7
C -0.353 -0.398 0.373 -0.390 -0.389 0.407 -1235 1281 601 39
N 0.181 -0.500 1.518 0.166 -0.519 1.549 607 -159 994 12
O -0.136 0.348 2.553 -0.149 0.355 2.544 -219 194 -793 6
S 0.150 -1.558 -0.823 0.121 -1.562 -0.826 32 901 -1523 0
C 1.269 -2.571 -0.048 1.276 -2.610 -0.014 575 -1982 1473 66
O -0.996 -2.312 -1.178 -1.040 -2.322 -1.187 -971 -625 -170 25
O 0.796 -0.807 -1.871 0.798 -0.808 -1.844 32 -132 409 6
H 0.354 1.813 -1.844 0.359 1.787 -1.863 21 -210 -525 8
H 1.166 1.664 -0.285 1.166 1.645 -0.275 283 -187 216 3
H 0.836 3.262 -0.958 0.824 3.262 -0.957 166 848 -6 -1
H -2.324 0.468 0.612 -2.338 0.454 0.626 -638 -253 668 11
H -1.824 0.259 -1.062 -1.816 0.246 -1.053 43 68 271 1
H -0.494 1.223 2.201 -0.488 1.207 2.163 197 -511 28 4
H 0.813 -3.113 0.811 0.780 -3.120 0.804 20 612 -648 0
H 2.098 -2.011 0.340 2.113 -2.018 0.338 437 244 -99 3
H 1.574 -3.354 -0.758 1.587 -3.312 -0.785 -31 562 -55 12

Sum of the work: 224 meV. Energy above the relaxed shape: 220 meV